Reaction enthalpies from bond strengths, computed (gas phase, 298.15 K, bond dissociation enthalpies in kcal/mol, ±0.5 kcal/mol)

CC(=O)n1nccn1 + OO (hydrogen peroxide) -> O (water) + CC(=O)n1ncc(O)n1: ΔH -68.4 kcal/mol
  broken: H-C in CC(=O)n1nccn1 119.2, O-O in OO (hydrogen peroxide) 50.1
  formed: H-O in O (water) 118.6, C-O in CC(=O)n1ncc(O)n1 119.1